**Calculated reaction thermochemistry (gas phase, 298.15 K, ±0.4 to 0.9 kcal/mol)**

| reaction | reaction enthalpy (kcal/mol) | ΔG (kcal/mol) |
| --- | --- | --- |
| O=CC1CCC(c2ccccc2)C1 + methanol, CO = COC(O)C1CCC(c2ccccc2)C1 | -11.6 | 1.4 |
| O=CC1CCC(c2ccccc2)C1 + hydrogen, [H][H] = OCC1CCC(c2ccccc2)C1 | -16.0 | -7.3 |
| CS(=O)(=O)c1nccc(CN)n1 + chlorine, ClCl = CS(=O)(=O)c1nc(Cl)cc(CN)n1 + hydrogen chloride, Cl | -30.1 | -29.6 |
| CS(=O)(=O)c1nccc(CN)n1 + nitric acid, O[N+](=O)[O-] = CS(=O)(=O)c1ncc([N+](=O)[O-])c(CN)n1 + water, O | -22.5 | -20.9 |
| CSBCC=O + hydrogen, [H][H] = CSBCCO | -15.9 | -8.1 |
| CSBCC=O + hydroxylamine, NO = CSBCC=NO + water, O | -12.1 | -11.5 |
| C=Cc1cccc(OCC(C)(C)C)c1 + water, O = CC(O)c1cccc(OCC(C)(C)C)c1 | -10.1 | 1.3 |
| C=Cc1cccc(OCC(C)(C)C)c1 + nitric acid, O[N+](=O)[O-] = C=Cc1ccc([N+](=O)[O-])c(OCC(C)(C)C)c1 + water, O | -26.0 | -24.5 |
| CP(C)C(O)(C#N)CCC#N = CP(C)C(C#N)=CCC#N + water, O | 5.5 | -6.6 |
| CP(C)C(O)(C#N)CCC#N + water, O = CP(C)C(O)(C#N)CCC(N)=O | -22.1 | -10.4 |
| CS(=O)CCC1CC1 + chlorine, ClCl = CS(=O)C(Cl)CC1CC1 + hydrogen chloride, Cl | -29.1 | -28.3 |
| CS(=O)CCC1CC1 + methane, C = ethylcyclopropane, CCC1CC1 + dimethyl sulfoxide, CS(C)=O | 4.1 | 1.8 |